# Bonds broken and formed, computed (gas phase, 298.15 K, bond dissociation enthalpies in kJ/mol, machine-learned potential, ±3 kJ/mol)

COC(=O)c1ccc2cc(C3CC3)oc2c1 + S (hydrogen sulfide) → COC(=O)c1ccc2cc(S)oc2c1 + C1CC1 (cyclopropane)
Broken: C-C in COC(=O)c1ccc2cc(C3CC3)oc2c1 514.3, S-H in S (hydrogen sulfide) 380.5
Formed: C-S in COC(=O)c1ccc2cc(S)oc2c1 395.5, C-H in C1CC1 (cyclopropane) 454.7
ΔH = 894.8 - 850.2 = 44.6 kJ/mol